Conformers (calculated, isolated molecules, atoms numbered as in the SMILES, hydrogens last, from a machine-learned potential, ±0.1 kcal/mol)

**CC(=O)[C@]12CCCCC[C@@H]1NCC2**

conformer	shape	relative energy (kcal/mol)
1	C1-C2-C4-C5 -37°	0.00
2	C1-C2-C4-C5 174°	0.61
3	C1-C2-C4-C5 -34°; hydrogen bond N11-H···O3 2.29 Å	1.51
4	C1-C2-C4-C5 -43°; hydrogen bond N11-H···O3 2.29 Å	3.55

**C=CCCO/C=C/B(O)O**

conformer	shape	relative energy (kcal/mol)
1	C1-C2-C3-C4 122°; C2-C3-C4-O5 -65°; C3-C4-O5-C6 179°; C4-O5-C6-C7 1°; C6-C7-B8-O9 -179°	0.00
2	C1-C2-C3-C4 -122°; C2-C3-C4-O5 67°; C3-C4-O5-C6 -179°; C4-O5-C6-C7 0°; C6-C7-B8-O9 5°	0.88
3	C1-C2-C3-C4 114°; C2-C3-C4-O5 178°; C3-C4-O5-C6 -79°; C4-O5-C6-C7 172°; C6-C7-B8-O9 1°	1.37

**C=CCCO/C=C\B(O)O**

conformer	shape	relative energy (kcal/mol)
1	C1-C2-C3-C4 108°; C2-C3-C4-O5 -61°; C3-C4-O5-C6 -77°; C4-O5-C6-C7 156°; C6-C7-B8-O9 -4°	0.00
2	C1-C2-C3-C4 116°; C2-C3-C4-O5 59°; C3-C4-O5-C6 75°; C4-O5-C6-C7 -158°; C6-C7-B8-O9 178°	0.24
3	C1-C2-C3-C4 115°; C2-C3-C4-O5 -66°; C3-C4-O5-C6 96°; C4-O5-C6-C7 -170°; C6-C7-B8-O9 0°	0.84
4	C1-C2-C3-C4 -116°; C2-C3-C4-O5 -176°; C3-C4-O5-C6 -78°; C4-O5-C6-C7 164°; C6-C7-B8-O9 -178°	2.80

**N[C@]1(N[C@@H](CO)c2cncnc2)CCCN1**

conformer	shape	relative energy (kcal/mol)
1	H17-N1-C2-N3 -54°; N1-C2-N3-C4 -77°; C2-N3-C4-C5 68°; N3-C4-C5-O6 -77°; C4-C5-O6-H23 71°; hydrogen bond O6-H···N1 1.85 Å	0.00
2	H17-N1-C2-N3 -59°; N1-C2-N3-C4 -180°; C2-N3-C4-C5 149°; N3-C4-C5-O6 -61°; C4-C5-O6-H23 176°	1.02
3	H17-N1-C2-N3 -178°; N1-C2-N3-C4 -61°; C2-N3-C4-C5 104°; N3-C4-C5-O6 48°; C4-C5-O6-H23 -44°; hydrogen bond O6-H···N3 2.18 Å	2.11
4	H17-N1-C2-N3 158°; N1-C2-N3-C4 -46°; C2-N3-C4-C5 171°; N3-C4-C5-O6 57°; C4-C5-O6-H23 -46°	2.35
5	H17-N1-C2-N3 -65°; N1-C2-N3-C4 -162°; C2-N3-C4-C5 -69°; N3-C4-C5-O6 74°; C4-C5-O6-H23 -66°; hydrogen bond O6-H···N16 1.83 Å	2.65